Tautomeric equilibria, computed (gas phase, 298.15 K, from a machine-learned potential, ±2 kJ/mol):

| tautomer A | tautomer B | ΔH (A to B) (kJ/mol) | ΔG (A to B) (kJ/mol) |
| --- | --- | --- | --- |
| CN(C)C(N)C(=O)NC=C(N)O | CN(C)C(N)C(=O)NCC(N)=O | -97 | -97 |
| CN(C)C(N)C(O)=NC=C(N)O | CN(C)C(N)C(=O)NCC(N)=O | -132 | -133 |
| CN(C)C(=N)C(O)NCC(N)=O | CN(C)C(N)C(=O)NCC(N)=O | -72 | -72 |
| CN(C)C(=N)C(O)NCC(=N)O | CN(C)C(N)C(=O)NCC(N)=O | -115 | -113 |